Electron affinities of radicals (computed, gas phase, 298.15 K, ±0.02 eV)

| radical | anion | electron affinity (eV) |
| --- | --- | --- |
| C=CCC(=O)c1cccc(C[NH])c1 | C=CCC(=O)c1cccc(C[NH-])c1 | 1.307 |
| C=C[CH]C(=O)c1cccc(CC)c1 | C=C[CH-]C(=O)c1cccc(CC)c1 | 2.030 |
| C=C[CH]C(=O)c1cccc(C(C)C)c1 | C=C[CH-]C(=O)c1cccc(C(C)C)c1 | 2.042 |
| C=C[CH]C(=O)c1cccc(C2CC2)c1 | C=C[CH-]C(=O)c1cccc(C2CC2)c1 | 2.060 |
| C=C[CH]C(=O)c1cccc(Cc2ccccc2)c1 | C=C[CH-]C(=O)c1cccc(Cc2ccccc2)c1 | 2.094 |
| C=C[CH]C(=O)c1cccc(C=C)c1 | C=C[CH-]C(=O)c1cccc(C=C)c1 | 2.103 |
| C=C[CH]C(=O)c1cccc(CN)c1 | C=C[CH-]C(=O)c1cccc(CN)c1 | 2.110 |
| C#Cc1cccc(C(=O)[CH]SC)c1 | C#Cc1cccc(C(=O)[CH-]SC)c1 | 2.139 |
| C=C[CH]C(=O)c1cccc(CO)c1 | C=C[CH-]C(=O)c1cccc(CO)c1 | 2.158 |
| C=C[CH]C(=O)c1cccc(C(=O)O)c1 | C=C[CH-]C(=O)c1cccc(C(=O)O)c1 | 2.207 |
| C=C[CH]C(=O)c1cccc(Cl)c1 | C=C[CH-]C(=O)c1cccc(Cl)c1 | 2.233 |
| C=CCC(=O)c1cccc(C[O])c1 | C=CCC(=O)c1cccc(C[O-])c1 | 2.481 |
| C#Cc1cccc(C(=O)CS([CH2])(=O)=O)c1 | C#Cc1cccc(C(=O)CS([CH2-])(=O)=O)c1 | 2.653 |
| C#Cc1cccc(C(=O)[CH]S(C)(=O)=O)c1 | C#Cc1cccc(C(=O)[CH-]S(C)(=O)=O)c1 | 3.424 |
| [C]#Cc1cccc(C(=O)CSC)c1 | [C-]#Cc1cccc(C(=O)CSC)c1 | 3.436 |
| [C]#Cc1cccc(C(=O)CS(C)(=O)=O)c1 | [C-]#Cc1cccc(C(=O)CS(C)(=O)=O)c1 | 3.540 |
| [C]#Cc1cccc(C(=O)C[N+](=O)[O-])c1 | [C-]#Cc1cccc(C(=O)C[N+](=O)[O-])c1 | 3.775 |
| C=CCC(=O)c1cccc(C([O])=O)c1 | C=CCC(=O)c1cccc(C(=O)[O-])c1 | 3.921 |